Vibrations of C[Si](C)(C)[C@@H](CO)CC=O, C7H16O2Si, computed (isolated molecules, harmonic)

Harmonic vibrations (cm^-1): 34, 72, 107, 110, 136, 148, 158, 160, 174, 189, 195, 207, 229, 265, 289, 363, 419, 474, 610, 657, 677, 697, 700, 701, 747, 764, 827, 860, 861, 870, 899, 958, 969, 1058, 1112, 1120, 1169, 1212, 1285, 1290, 1293, 1299, 1331, 1376, 1386, 1416, 1437, 1446, 1460, 1460, 1461, 1472, 1473, 1478, 1520, 1775, 2935, 3005, 3008, 3013, 3027, 3027, 3028, 3052, 3064, 3108, 3108, 3110, 3110, 3112, 3114, 3798
Zero-point energy: 137.9 kcal/mol
Entropy at 298.15 K (vibrations below 60 cm^-1 counted as 60): 494.9 J/(mol K)
Rotational constants (GHz): 1.579, 0.704, 0.611